# Electron affinities of radicals (computed, isolated molecules, 298.15 K, machine-learned potential, ±0.02 eV)

radical: anion, electron affinity (eV)
- C=NOC(=O)[CH]C#N: C=NOC(=O)[CH-]C#N, 2.976
- C=NOC(=O)[CH]C(=O)O: C=NOC(=O)[CH-]C(=O)O, 3.267
- C=NOC(=O)CC([O])=O: C=NOC(=O)CC(=O)[O-], 3.878
- C=NOC(=O)[CH]C(C)=O: C=NOC(=O)[CH-]C(C)=O, 2.941
- [CH2]C(=O)CC(=O)ON=C: C=NOC(=O)CC([CH2-])=O, 2.171
- C=NOC(=O)[CH]C(N)=O: C=NOC(=O)[CH-]C(N)=O, 2.861
- C=NOC(=O)CC([NH])=O: C=NOC(=O)CC([NH-])=O, 3.233
- C=NOC(=O)[CH]C1CO1: C=NOC(=O)[CH-]C1CO1, 2.208
- C=NOC(=O)[CH]CC: C=NOC(=O)[CH-]CC, 1.810
- C=NOC(=O)[CH]CC#N: C=NOC(=O)[CH-]CC#N, 2.460
- C=NOC(=O)C[CH]C#N: C=NOC(=O)C[CH-]C#N, 1.859
- C=NOC(=O)[CH]CCO: C=NOC(=O)[CH-]CCO, 2.251
- C=NOC(=O)CCC[O]: C=NOC(=O)CCC[O-], 2.126
- C=NOC(=O)[CH]CN: C=NOC(=O)[CH-]CN, 1.999
- C=NOC(=O)CC[NH]: C=NOC(=O)CC[NH-], 1.113
- C=NOC(=O)[CH]CO: C=NOC(=O)[CH-]CO, 2.207
- C=NOC(=O)CC[O]: C=NOC(=O)CC[O-], 2.206
- C=NOC(=O)[CH]F: C=NOC(=O)[CH-]F, 1.902
- C=NOC(=O)[CH]N: C=NOC(=O)[CH-]N, 1.181
- C=NOC(=O)C[NH]: C=NOC(=O)C[NH-], 1.176